Conformers (calculated, gas phase, atoms numbered as in the SMILES, hydrogens last, machine-learned potential, ±0.1 kcal/mol):

O[C@@H](CN[C@@H]1CCCC[C@@H]2SCC[C@@H]21)COC1CCCCC1:

conformer: shape, relative energy (kcal/mol)
- 1: H23-O1-C2-C3 73°; O1-C2-C3-N4 61°; C2-C3-N4-C5 175°; C3-N4-C5-C6 -79°; O1-C2-C15-O16 -178°; O16 on C17 equatorial, 0.00
- 2: H23-O1-C2-C3 -165°; O1-C2-C3-N4 -80°; C2-C3-N4-C5 76°; C3-N4-C5-C6 -97°; O1-C2-C15-O16 53°; O16 on C17 equatorial; hydrogen bond O1-H···O16 2.16 Å, 1.16
- 3: H23-O1-C2-C3 -162°; O1-C2-C3-N4 76°; C2-C3-N4-C5 -56°; C3-N4-C5-C6 -67°; O1-C2-C15-O16 53°; O16 on C17 equatorial; hydrogen bond O1-H···O16 2.23 Å, 2.30
- 4: H23-O1-C2-C3 53°; O1-C2-C3-N4 174°; C2-C3-N4-C5 62°; C3-N4-C5-C6 176°; O1-C2-C15-O16 151°; O16 on C17 equatorial, 3.30
- 5: H23-O1-C2-C3 -67°; O1-C2-C3-N4 -57°; C2-C3-N4-C5 -168°; C3-N4-C5-C6 62°; O1-C2-C15-O16 -64°; O16 on C17 equatorial, 4.40

O[C@@H](CN[C@@H]1CCCC[C@@H]2SCC[C@H]21)COC1CCCCC1:

- 1: H23-O1-C2-C3 -32°; O1-C2-C3-N4 45°; C2-C3-N4-C5 -166°; C3-N4-C5-C6 -59°; O1-C2-C15-O16 -70°; O16 on C17 axial; hydrogen bond O1-H···N4 2.08 Å; hydrogen bond N4-H···O16 2.14 Å, 0.00
- 2: H23-O1-C2-C3 -32°; O1-C2-C3-N4 47°; C2-C3-N4-C5 -175°; C3-N4-C5-C6 -165°; O1-C2-C15-O16 -71°; O16 on C17 equatorial; hydrogen bond O1-H···N4 2.10 Å; hydrogen bond N4-H···O16 2.08 Å, 2.25
- 3: H23-O1-C2-C3 -77°; O1-C2-C3-N4 180°; C2-C3-N4-C5 -103°; C3-N4-C5-C6 -68°; O1-C2-C15-O16 -63°; O16 on C17 equatorial, 3.24
- 4: H23-O1-C2-C3 -160°; O1-C2-C3-N4 60°; C2-C3-N4-C5 -170°; C3-N4-C5-C6 -79°; O1-C2-C15-O16 52°; hydrogen bond O1-H···O16 2.17 Å, 4.90
- 5: H23-O1-C2-C3 -37°; O1-C2-C3-N4 53°; C2-C3-N4-C5 -159°; C3-N4-C5-C6 -59°; O1-C2-C15-O16 70°; O16 on C17 axial; hydrogen bond O1-H···N4 2.15 Å, 6.01

CO[C@@H]1C[C@@H]2[C@H](CN[C@]2(C)C(N)=O)O1:

- 1: C1-O2-C3-C4 -179°; N8-C9-C11-N12 7°; C9-C11-N12-H29 177°, 0.00
- 2: C1-O2-C3-C4 58°; N8-C9-C11-N12 5°; C9-C11-N12-H29 176°, 2.28
- 3: C1-O2-C3-C4 180°; N8-C9-C11-N12 178°; C9-C11-N12-H29 -175°; hydrogen bond N8-H···O13 2.12 Å, 3.16